# Computed bonds broken and formed (gas phase, 298.15 K, bond dissociation enthalpies in kcal/mol, ±0.5 kcal/mol)

C#CC1CC1N + OO → C#CO + NC1CC1O; broken C-C in C#CC1CC1N 135.4, O-O in OO 50.1; formed C-O in C#CO 122.4, C-O in NC1CC1O 104.2; ΔH 185.5 - 226.6 = -41.1 kcal/mol

CC(=O)CC(C)=CS + [H][H] → S + C=C(C)CC(C)=O; broken S-C in CC(=O)CC(C)=CS 88.2, H-H in [H][H] 104.1; formed S-H in S 90.9, C-H in C=C(C)CC(C)=O 112.0; ΔH 192.3 - 202.9 = -10.6 kcal/mol

ClCSCCl + Cl → ClCl + CSCCl; broken Cl-C in ClCSCCl 77.2, Cl-H in Cl 103.0; formed Cl-Cl in ClCl 57.8, C-H in CSCCl 95.3; ΔH 180.2 - 153.1 = 27.1 kcal/mol